Computed proton affinities (isolated molecules, 298.15 K, from a machine-learned potential, ±0.5 kcal/mol)

CNC1CC([N+](=O)[O-])C1

| ion formed | atom | proton affinity (kcal/mol) |
| --- | --- | --- |
| C[NH2+]C1CC([N+](=O)[O-])C1 | N | 224.3 |

CNC1CC1NC(C)=O

| ion formed | atom | proton affinity (kcal/mol) |
| --- | --- | --- |
| C[NH2+]C1CC1NC(C)=O | N | 233.2 |

CNC1CCC(S)CO1

| ion formed | atom | proton affinity (kcal/mol) |
| --- | --- | --- |
| C[NH2+]C1CCC(S)CO1 | N | 222.2 |
| CNC1CCC([SH2+])CO1 | S | 194.8 |

CNC1CCC(S)CS1

| ion formed | atom | proton affinity (kcal/mol) |
| --- | --- | --- |
| C[NH2+]C1CCC(S)CS1 | N | 225.1 |

CNC1CCCC(C)C1

| ion formed | atom | proton affinity (kcal/mol) |
| --- | --- | --- |
| C[NH2+]C1CCCC(C)C1 | N | 230.0 |

CNC1CCCC1

| ion formed | atom | proton affinity (kcal/mol) |
| --- | --- | --- |
| C[NH2+]C1CCCC1 | N | 227.9 |

CNC1CCCCC1

| ion formed | atom | proton affinity (kcal/mol) |
| --- | --- | --- |
| C[NH2+]C1CCCCC1 | N | 229.6 |

CNC1CCCCC1F

| ion formed | atom | proton affinity (kcal/mol) |
| --- | --- | --- |
| C[NH2+]C1CCCCC1F | N | 227.0 |